**Proton affinities of CC(C)c1ncccc1CO, calculated (gas phase, 298.15 K, from a machine-learned potential, ±0.5 kcal/mol)**

ion formed: atom; proton affinity (kcal/mol)
CC(C)c1[nH+]cccc1CO: N; 231.2
CC(C)c1ncccc1C[OH2+]: O; 190.1